Computed conformers (isolated molecules, atoms numbered as in the SMILES, hydrogens last, from a machine-learned potential, ±0.4 kJ/mol)

CCN(C)COC(=O)c1c[nH]c(Cl)n1:

conformer	shape	ΔE (kJ/mol)
1	C1-C2-N3-C4 166°; C2-N3-C5-O6 -70°; N3-C5-O6-C7 104°; C5-O6-C7-O8 4°; O6-C7-C9-C10 -179°	0.00
2	C1-C2-N3-C4 175°; C2-N3-C5-O6 -62°; N3-C5-O6-C7 180°; C5-O6-C7-O8 0°; O6-C7-C9-C10 -179°	1.33
3	C1-C2-N3-C4 -67°; C2-N3-C5-O6 65°; N3-C5-O6-C7 -180°; C5-O6-C7-O8 0°; O6-C7-C9-C10 -179°	1.61
4	C1-C2-N3-C4 -56°; C2-N3-C5-O6 -71°; N3-C5-O6-C7 -179°; C5-O6-C7-O8 1°; O6-C7-C9-C10 -179°	4.13
5	C1-C2-N3-C4 67°; C2-N3-C5-O6 -65°; N3-C5-O6-C7 -180°; C5-O6-C7-O8 0°; O6-C7-C9-C10 0°	7.24

C=CC1=C[C@@H](C#CC)C1:

conformer	shape	ΔE (kJ/mol)
1	C1-C2-C3-C4 179°	0.00
2	C1-C2-C3-C4 0°	11.51